Electron affinities of radicals (computed, isolated molecules, 298.15 K, ±3 kJ/mol)

| radical | anion | electron affinity (kJ/mol) |
| --- | --- | --- |
| O=C[C](C=CC1CCC1)Cc1ccccc1 | O=C[C-](C=CC1CCC1)Cc1ccccc1 | 191.2 |